**Electron affinities of radicals (calculated, isolated molecules, 298.15 K, ±0.03 eV)**

| radical | anion | electron affinity (eV) |
| --- | --- | --- |
| CCC[N]S(=O)(=O)c1cccc([N+](=O)[O-])c1 | CCC[N-]S(=O)(=O)c1cccc([N+](=O)[O-])c1 | 3.508 |
| CCC[N]S(=O)(=O)c1ccccc1 | CCC[N-]S(=O)(=O)c1ccccc1 | 3.125 |
| CC[N]S(=O)(=O)c1cccc(C)c1 | CC[N-]S(=O)(=O)c1cccc(C)c1 | 3.043 |
| CC[N]S(=O)(=O)c1cccc(C=O)c1 | CC[N-]S(=O)(=O)c1cccc(C=O)c1 | 3.457 |
| CC[N]S(=O)(=O)c1cccc(CC)c1 | CC[N-]S(=O)(=O)c1cccc(CC)c1 | 3.054 |
| CC[N]S(=O)(=O)c1cccc(Cl)c1 | CC[N-]S(=O)(=O)c1cccc(Cl)c1 | 3.264 |
| CC[N]S(=O)(=O)c1cccc(N(C)C)c1 | CC[N-]S(=O)(=O)c1cccc(N(C)C)c1 | 3.066 |
| CC[N]S(=O)(=O)c1cccc(N)c1 | CC[N-]S(=O)(=O)c1cccc(N)c1 | 3.012 |
| CCNS(=O)(=O)c1cccc([NH])c1 | CCNS(=O)(=O)c1cccc([NH-])c1 | 2.282 |
| CC[N]S(=O)(=O)c1cccc(NC(C)=O)c1 | CC[N-]S(=O)(=O)c1cccc(NC(C)=O)c1 | 3.222 |
| CCNS(=O)(=O)c1cccc([N]C(C)=O)c1 | CCNS(=O)(=O)c1cccc([N-]C(C)=O)c1 | 3.169 |
| [CH2]C(=O)Nc1cccc(S(=O)(=O)NCC)c1 | [CH2-]C(=O)Nc1cccc(S(=O)(=O)NCC)c1 | 2.417 |
| CC[N]S(=O)(=O)c1cccc([N+](=O)[O-])c1 | CC[N-]S(=O)(=O)c1cccc([N+](=O)[O-])c1 | 3.498 |
| CC[N]S(=O)(=O)c1ccccc1 | CC[N-]S(=O)(=O)c1ccccc1 | 3.073 |
| CCc1cccc(S(=O)(=O)[N]C)c1 | CCc1cccc(S(=O)(=O)[N-]C)c1 | 3.023 |